Geometry, computed (gas phase, Å, at the energy minimum)

24
C10H8ClNO4
H 1.0157 -3.2674 -0.8712
H -0.4340 2.4114 3.7509
N -0.5036 0.6633 2.8147
H -1.9611 -1.3848 -0.0532
C 1.9440 -0.5899 -2.6994
C -0.5979 -1.2725 1.5729
C 0.0432 -0.0590 -1.3385
C -0.7031 1.9250 2.8244
C -0.9791 -1.7792 0.2049
C 0.0402 -1.3574 -0.8278
O -1.4812 2.4995 0.6002
H -0.6889 0.6587 -0.9925
H -1.0326 -2.8624 0.2704
H -1.7751 4.5757 1.5180
C -1.2472 2.7962 1.7391
O -1.4332 4.0333 2.2401
C 0.9925 0.3287 -2.2750
O -0.8850 0.0822 1.6159
C 1.9613 -1.8847 -2.2028
H 0.9972 1.3318 -2.6747
Cl 3.1267 -0.1111 -3.8704
H 2.7083 -2.5849 -2.5453
O -0.1133 -1.8930 2.4639
C 1.0062 -2.2597 -1.2644

Structure: O=C(O)/C=N\OC(=O)Cc1ccc(Cl)cc1

28
C10H13NO3S
H 2.8446 -0.8806 -2.3882
H -0.8769 -3.5644 -0.8723
H 1.1651 -2.9117 0.3710
C 0.2738 -2.3027 0.4292
C -0.8645 -0.3529 1.2951
O 2.6959 0.5836 -0.3218
H -2.8950 -0.1032 0.6496
H -0.3007 0.7981 -1.1234
H 0.0081 0.9377 2.7852
H 1.1724 -0.8618 1.7411
H -1.7530 1.0742 2.6579
C 1.8752 -0.3952 -2.3404
C -2.0135 -0.7272 0.5961
C -0.8715 -2.6672 -0.2695
H 1.6826 0.1531 -3.2621
H 0.5882 2.0650 -1.9466
O -1.8082 2.4129 0.2036
O -0.4038 3.4512 1.9874
H 1.0909 -1.1462 -2.2342
H 1.5122 2.1847 0.6366
H -2.9092 -2.1591 -0.7217
C 1.8215 0.5279 -1.1585
C 0.2760 -1.1494 1.2075
N 0.6253 2.1980 0.1487
C 0.5969 1.4147 -1.0671
C -2.0155 -1.8776 -0.1830
C -0.8333 0.9135 2.0951
S -0.6837 2.3846 1.0846

Structure: CC(=O)CNS(=O)(=O)Cc1ccccc1

28
C8H10BrN3O5S
H -0.8161 -1.3007 -1.4183
C -0.6297 4.7521 0.7825
H 0.6086 -2.0051 1.2312
H 1.3420 -3.4797 0.6318
C 0.8250 -2.5693 0.3239
H -1.3054 -0.6648 0.9104
O 2.0378 0.2435 1.2009
O 1.2755 -0.4428 -0.8146
C 0.1034 3.7317 0.2174
O -0.3137 1.8390 1.5968
H -2.6596 -0.4435 -0.2032
N -1.3464 -1.9331 -0.8321
H -0.8899 -3.8870 -1.9973
H -1.0576 -3.5717 0.3570
H 2.7544 -1.6984 -0.0970
C 1.7739 -1.7867 -0.5570
O 0.9835 1.6383 -0.2557
Br -1.7182 4.6472 2.2789
H -2.6027 -1.8647 0.8321
N -0.5187 5.9494 0.1447
N 0.2628 5.9022 -0.8836
H 1.8566 -2.2316 -1.5428
C 1.4826 0.4150 0.1632
C -1.9956 -1.1843 0.2361
S 0.9047 4.3842 -1.1254
C -0.4733 -2.9861 -0.3621
C 0.2126 2.3299 0.6468
O -0.0965 -3.7832 -1.4647

Structure: CN[C@@H](O)CCOC(=O)OC(=O)c1snnc1Br

27
C9H15NO2
C 2.4631 2.4570 -0.4881
H -0.8623 -3.4713 -2.2276
H 0.4100 2.9381 -0.3697
C -0.1300 -1.7784 -0.1812
H -2.8415 2.2082 2.1533
H 3.8842 1.7680 -1.9104
H 0.0447 -1.4630 -1.2089
H 1.1514 2.5973 1.1756
H -1.4389 -4.8614 -1.1550
H -2.3489 0.5582 2.5708
H -3.1700 0.8825 1.0243
H -0.8808 -3.5909 0.8298
C -2.4647 1.2717 1.7566
H -2.0186 -0.7612 0.0055
C -0.4863 0.6091 0.5549
C 2.9562 1.4260 -1.4637
C -1.0226 -3.8679 -1.2334
O -1.2127 1.5885 1.1596
H 3.1026 0.4783 -0.9473
C -0.7079 -3.1583 -0.1511
H 0.8390 -1.7613 0.3196
H -1.2539 -1.1150 1.5340
H 2.2012 1.2419 -2.2277
O 3.1034 3.4484 -0.2129
C -1.0509 -0.7815 0.5127
C 1.0969 2.2543 0.1410
N 0.6372 0.8828 0.0393

Structure: C=CCC/C(=N/CC(C)=O)OC